Electron affinities of radicals, calculated (isolated molecules, 298.15 K, ±0.02 eV):

radical: anion | electron affinity (eV)
[CH2]C(=O)C=CC=C=O: [CH2-]C(=O)C=CC=C=O | 2.038
O=C(O)[CH]OC(=O)C=CS: O=C(O)[CH-]OC(=O)C=CS | 2.105
O=C(O)[CH]COC(=O)C=CS: O=C(O)[CH-]COC(=O)C=CS | 2.427
[C]#CCC=CC=C=O: [C-]#CCC=CC=C=O | 3.078
O=C(O)CCOC(=O)C=C[S]: O=C(O)CCOC(=O)C=C[S-] | 3.340
O=C(O)COC(=O)C=C[S]: O=C(O)COC(=O)C=C[S-] | 3.404
[O]C(=O)CCOC(=O)C=CS: O=C([O-])CCOC(=O)C=CS | 3.707
[O]C(=O)C=CC(=O)OCc1ccc(Cl)cc1: O=C([O-])C=CC(=O)OCc1ccc(Cl)cc1 | 3.866
[O]C(=O)COC(=O)C=CS: O=C([O-])COC(=O)C=CS | 3.901